## Bond dissociation enthalpies (calculated, gas phase, 298.15 K, some bonds left out, machine-learned potential, ±2 kJ/mol)

### C=Cc1cccc(NCC(=O)O)c1

bond: radicals formed | bond dissociation enthalpy (kJ/mol)
C-N: C=Cc1cccc([NH])c1 + [CH2]C(=O)O | 290.0
C-H: C=Cc1cccc(N[CH]C(=O)O)c1 + [H] | 328.2
C-C: [CH2]Nc1cccc(C=C)c1 + O=[C]O | 350.6
N-H: C=Cc1cccc([N]CC(=O)O)c1 + [H] | 368.1
C-N: C=Cc1c[c]ccc1 + [NH]CC(=O)O | 422.2
C-H: C=[C]c1cccc(NCC(=O)O)c1 + [H] | 432.2
C-O: C=Cc1cccc(NC[C]=O)c1 + [OH] | 463.2
C-H: [CH]=Cc1cccc(NCC(=O)O)c1 + [H] | 468.1
C-H: C=Cc1[c]c(NCC(=O)O)ccc1 + [H] | 469.9
C-H: C=Cc1c[c]cc(NCC(=O)O)c1 + [H] | 470.7
C-H: C=Cc1cc[c]c(NCC(=O)O)c1 + [H] | 473.7
C-H: C=Cc1[c]ccc(NCC(=O)O)c1 + [H] | 474.3
C-C: [CH]=C + O=C(O)CNc1c[c]ccc1 | 484.3

### CC(=O)OCSCCc1ccccc1

C-C: [CH2]SCOC(C)=O + [CH2]c1ccccc1 | 297.4
C-S: [CH2]OC(C)=O + [S]CCc1ccccc1 | 303.9
C-S: CC(=O)OC[S] + [CH2]Cc1ccccc1 | 310.3
C-O: CC([O])=O + [CH2]SCCc1ccccc1 | 336.4
C-H: CC(=O)OCSC[CH]c1ccccc1 + [H] | 359.9
C-H: CC(=O)OCS[CH]Cc1ccccc1 + [H] | 385.7
C-C: [CH3] + O=[C]OCSCCc1ccccc1 | 389.3
C-H: CC(=O)O[CH]SCCc1ccccc1 + [H] | 393.8
C-O: C[C]=O + [O]CSCCc1ccccc1 | 402.9
C-H: [CH2]C(=O)OCSCCc1ccccc1 + [H] | 412.1
C-C: [CH2]CSCOC(C)=O + [c]1ccccc1 | 428.8
C-H: CC(=O)OCSCCc1cc[c]cc1 + [H] | 465.7
C-H: CC(=O)OCSCCc1[c]cccc1 + [H] | 469.5
C-H: CC(=O)OCSCCc1c[c]ccc1 + [H] | 471.1

### CC(=O)CSC[N+](=O)[O-]

C-N: [CH2]SCC(C)=O + O=[N+][O-] | 219.3
C-S: [CH2]C(C)=O + O=[N+]([O-])C[S] | 294.2
C-S: CC(=O)C[S] + [CH2][N+](=O)[O-] | 308.2
C-C: C[C]=O + [CH2]SC[N+](=O)[O-] | 326.4
C-C: [CH3] + O=[C]CSC[N+](=O)[O-] | 356.4
C-H: CC(=O)[CH]SC[N+](=O)[O-] + [H] | 363.8
C-H: CC(=O)CS[CH][N+](=O)[O-] + [H] | 378.7
C-H: [CH2]C(=O)CSC[N+](=O)[O-] + [H] | 404.7

### C=C(C)CC(C)OC(=O)Cc1ccc(Cl)cc1

C-C: [CH2]C(=C)C + C[CH]OC(=O)Cc1ccc(Cl)cc1 | 327.2
C-C: C=C(C)CC(C)O[C]=O + [CH2]c1ccc(Cl)cc1 | 342.5
C-H: C=C(C)CC(C)OC(=O)[CH]c1ccc(Cl)cc1 + [H] | 360.3
C-H: [CH2]C(=C)CC(C)OC(=O)Cc1ccc(Cl)cc1 + [H] | 375.1
C-H: C=C(C)[CH]C(C)OC(=O)Cc1ccc(Cl)cc1 + [H] | 377.1
C-C: C=C(C)C[CH]OC(=O)Cc1ccc(Cl)cc1 + [CH3] | 380.9
C-O: C=C(C)C[CH]C + [O]C(=O)Cc1ccc(Cl)cc1 | 390.0
C-Cl: C=C(C)CC(C)OC(=O)Cc1cc[c]cc1 + [Cl] | 406.6
C-H: C=C(C)C[C](C)OC(=O)Cc1ccc(Cl)cc1 + [H] | 417.1
C-C: C=[C]CC(C)OC(=O)Cc1ccc(Cl)cc1 + [CH3] | 421.2
C-C: C=[C]C + [CH2]C(C)OC(=O)Cc1ccc(Cl)cc1 | 424.1
C-C: [CH2]C(=O)OC(C)CC(=C)C + Clc1cc[c]cc1 | 425.4
C-H: [CH2]C(CC(=C)C)OC(=O)Cc1ccc(Cl)cc1 + [H] | 430.7
C-O: C=C(C)CC(C)[O] + O=[C]Cc1ccc(Cl)cc1 | 431.9
C-H: [CH]=C(C)CC(C)OC(=O)Cc1ccc(Cl)cc1 + [H] | 469.0
C-H: C=C(C)CC(C)OC(=O)Cc1[c]cc(Cl)cc1 + [H] | 473.9
C-H: C=C(C)CC(C)OC(=O)Cc1c[c]c(Cl)cc1 + [H] | 478.4

### CC(=O)COC(=O)Cc1ccc(C(F)(F)F)cc1

C-C: CC(=O)CO[C]=O + [CH2]c1ccc(C(F)(F)F)cc1 | 343.8
C-C: C[C]=O + [CH2]OC(=O)Cc1ccc(C(F)(F)F)cc1 | 343.8
C-O: [CH2]C(C)=O + [O]C(=O)Cc1ccc(C(F)(F)F)cc1 | 346.3
C-H: CC(=O)COC(=O)[CH]c1ccc(C(F)(F)F)cc1 + [H] | 355.6
C-C: [CH3] + O=[C]COC(=O)Cc1ccc(C(F)(F)F)cc1 | 359.7
C-H: CC(=O)[CH]OC(=O)Cc1ccc(C(F)(F)F)cc1 + [H] | 383.6
C-H: [CH2]C(=O)COC(=O)Cc1ccc(C(F)(F)F)cc1 + [H] | 404.7
C-C: [CH2]C(=O)OCC(C)=O + FC(F)(F)c1cc[c]cc1 | 414.2
C-O: CC(=O)C[O] + O=[C]Cc1ccc(C(F)(F)F)cc1 | 416.2
C-C: CC(=O)COC(=O)Cc1cc[c]cc1 + F[C](F)F | 460.9
C-H: CC(=O)COC(=O)Cc1[c]cc(C(F)(F)F)cc1 + [H] | 474.8
C-H: CC(=O)COC(=O)Cc1c[c]c(C(F)(F)F)cc1 + [H] | 477.2
C-F: CC(=O)COC(=O)Cc1ccc([C](F)F)cc1 + [F] | 499.5

### C#CCCC(=O)NO

N-O: C#CCCC([NH])=O + [OH] | 296.2
C-C: C#C[CH2] + [CH2]C(=O)NO | 314.1
O-H: C#CCCC(=O)N[O] + [H] | 328.2
C-N: C#CCC[C]=O + [NH]O | 328.8
N-H: C#CCCC(=O)[N]O + [H] | 357.7
C-H: C#C[CH]CC(=O)NO + [H] | 374.5
C-H: C#CC[CH]C(=O)NO + [H] | 398.8
C-C: [C]#C + [CH2]CC(=O)NO | 525.3
C-H: [C]#CCCC(=O)NO + [H] | 558.1

### C=C(C)C(C)Cl

C-Cl: C=C(C)[CH]C + [Cl] | 301.3
C-C: C=C(C)[CH]Cl + [CH3] | 318.4
C-H: C=C(C)[C](C)Cl + [H] | 355.7
C-H: [CH2]C(=C)C(C)Cl + [H] | 374.3
C-C: C=[C]C + C[CH]Cl | 401.9
C-C: C=[C]C(C)Cl + [CH3] | 416.2
C-H: [CH2]C(Cl)C(=C)C + [H] | 425.2
C-H: [CH]=C(C)C(C)Cl + [H] | 469.4

### CSC1COC(O)C1

C-S: C[S] + OC1C[CH]CO1 | 295.9
C-S: [CH3] + OC1CC([S])CO1 | 309.2
C-H: CS[C]1COC(O)C1 + [H] | 385.1
C-H: [CH2]SC1COC(O)C1 + [H] | 392.6
C-H: CSC1[CH]OC(O)C1 + [H] | 394.5
C-H: CSC1CO[C](O)C1 + [H] | 403.0
C-O: CSC1C[CH]OC1 + [OH] | 413.5
C-H: CSC1[CH]C(O)OC1 + [H] | 413.9
O-H: CSC1COC([O])C1 + [H] | 444.8